**Computed conformers (gas phase, atoms numbered as in the SMILES, hydrogens last, machine-learned potential, ±0.004 eV)**

**CCOCO[C@@H]1CC[C@H](O)C[C@@H]1N**

conformer  shape                                                                                                                                                                                    ΔE (eV)
1          C1-C2-O3-C4 170°; C2-O3-C4-O5 -74°; O3-C4-O5-C6 -77°; C4-O5-C6-C7 -150°; C8-C9-O10-H27 -82°; O5 on C6 equatorial; O10 on C9 axial; N13 on C12 axial; hydrogen bond O10-H···N13 1.95 Å    0.000
2          C1-C2-O3-C4 -178°; C2-O3-C4-O5 -177°; O3-C4-O5-C6 -85°; C4-O5-C6-C7 -166°; C8-C9-O10-H27 -81°; O5 on C6 equatorial; O10 on C9 axial; N13 on C12 axial; hydrogen bond O10-H···N13 1.96 Å  0.067
3          C1-C2-O3-C4 176°; C2-O3-C4-O5 69°; O3-C4-O5-C6 -159°; C4-O5-C6-C7 -66°; C8-C9-O10-H27 -82°; O5 on C6 equatorial; O10 on C9 axial; N13 on C12 axial; hydrogen bond O10-H···N13 1.96 Å     0.086
4          C1-C2-O3-C4 -79°; C2-O3-C4-O5 -179°; O3-C4-O5-C6 -70°; C4-O5-C6-C7 -139°; C8-C9-O10-H27 -82°; O5 on C6 equatorial; O10 on C9 axial; N13 on C12 axial; hydrogen bond O10-H···N13 1.96 Å   0.141
5          C1-C2-O3-C4 -81°; C2-O3-C4-O5 -68°; O3-C4-O5-C6 -70°; C4-O5-C6-C7 -86°; C8-C9-O10-H27 -174°; O5 on C6 equatorial; O10 on C9 axial; N13 on C12 axial; hydrogen bond N13-H···O10 2.25 Å    0.160

**C=C(C)[C@@H](O)/C=C/C=O**

conformer  shape                                                                      ΔE (eV)
1          C1-C2-C4-O5 120°; C2-C4-O5-H16 -57°; C2-C4-C6-C7 -121°; C6-C7-C8-O9 -180°  0.000
2          C1-C2-C4-O5 -16°; C2-C4-O5-H16 -52°; C2-C4-C6-C7 102°; C6-C7-C8-O9 179°    0.028
3          C1-C2-C4-O5 126°; C2-C4-O5-H16 -60°; C2-C4-C6-C7 30°; C6-C7-C8-O9 -179°    0.038
4          C1-C2-C4-O5 116°; C2-C4-O5-H16 -55°; C2-C4-C6-C7 100°; C6-C7-C8-O9 179°    0.048
5          C1-C2-C4-O5 121°; C2-C4-O5-H16 -58°; C2-C4-C6-C7 -120°; C6-C7-C8-O9 0°     0.071

**C#CCCC=N**

conformer  shape                               ΔE (eV)
1          C2-C3-C4-C5 62°; C3-C4-C5-N6 118°   0.000
2          C2-C3-C4-C5 176°; C3-C4-C5-N6 115°  0.019
3          C2-C3-C4-C5 62°; C3-C4-C5-N6 -129°  0.031
4          C2-C3-C4-C5 180°; C3-C4-C5-N6 0°    0.040
5          C2-C3-C4-C5 177°; C3-C4-C5-N6 119°  0.050

**O=C(Cc1ccc(C(F)(F)F)cc1)NCF**

conformer  shape                                                                                             ΔE (eV)
1          O1-C2-C3-C4 -167°; C2-C3-C4-C5 -101°; C6-C7-C8-F9 23°; O1-C2-N14-C15 8°; C2-N14-C15-F16 89°       0.000
2          O1-C2-C3-C4 -101°; C2-C3-C4-C5 -133°; C6-C7-C8-F9 -123°; O1-C2-N14-C15 -173°; C2-N14-C15-F16 76°  0.054
3          O1-C2-C3-C4 -99°; C2-C3-C4-C5 -131°; C6-C7-C8-F9 -63°; O1-C2-N14-C15 -173°; C2-N14-C15-F16 76°    0.056
4          O1-C2-C3-C4 6°; C2-C3-C4-C5 89°; C6-C7-C8-F9 -32°; O1-C2-N14-C15 -168°; C2-N14-C15-F16 74°        0.110
5          O1-C2-C3-C4 -73°; C2-C3-C4-C5 69°; C6-C7-C8-F9 5°; O1-C2-N14-C15 175°; C2-N14-C15-F16 -74°        0.113

**CBCCO**

conformer  shape                                                  ΔE (eV)
1          C1-B2-C3-C4 141°; B2-C3-C4-O5 -59°; C3-C4-O5-H14 178°  0.000
2          C1-B2-C3-C4 13°; B2-C3-C4-O5 62°; C3-C4-O5-H14 180°    0.010
3          C1-B2-C3-C4 180°; B2-C3-C4-O5 180°; C3-C4-O5-H14 179°  0.013
4          C1-B2-C3-C4 0°; B2-C3-C4-O5 -180°; C3-C4-O5-H14 -179°  0.022
5          C1-B2-C3-C4 -1°; B2-C3-C4-O5 179°; C3-C4-O5-H14 180°   0.033

**N#C[C@@](N)(C[C@@H]1CO1)c1ccccc1**

conformer  shape                                                                                                     ΔE (eV)
1          C2-C3-N4-H15 57°; C2-C3-C5-C6 62°; C3-C5-C6-C7 -92°; C2-C3-C9-C10 168°                                    0.000
2          C2-C3-N4-H15 58°; C2-C3-C5-C6 -60°; C3-C5-C6-C7 -96°; C2-C3-C9-C10 -24°                                   0.024
3          C2-C3-N4-H15 57°; C2-C3-C5-C6 178°; C3-C5-C6-C7 -94°; C2-C3-C9-C10 148°                                   0.026
4          C2-C3-N4-H15 54°; C2-C3-C5-C6 60°; C3-C5-C6-C7 152°; C2-C3-C9-C10 -17°                                    0.039
5          C2-C3-N4-H15 -77°; C2-C3-C5-C6 171°; C3-C5-C6-C7 135°; C2-C3-C9-C10 149°; hydrogen bond N4-H···O8 2.14 Å  0.048